Relaxed molecules, calculated positions (Å). Atoms in the order of the SMILES, hydrogens last

atom x y z
O1 -2.425 -0.069 1.760
C2 -1.259 -0.305 1.884
O3 -0.804 -1.482 2.380
C4 0.631 -1.458 2.465
C5 1.061 -0.399 1.459
S6 2.728 0.240 1.692
C7 -0.081 0.602 1.556
C8 -0.319 1.519 0.358
C9 -0.366 0.787 -0.957
C10 0.773 0.704 -1.758
C11 0.753 -0.005 -2.954
C12 -0.412 -0.643 -3.364
C13 -1.554 -0.563 -2.576
C14 -1.533 0.147 -1.380
H15 1.000 -2.452 2.238
H16 0.919 -1.182 3.481
H17 1.072 -0.835 0.459
H18 2.516 0.763 2.906
H19 0.066 1.220 2.450
H20 0.484 2.258 0.332
H21 -1.255 2.051 0.528
H22 1.681 1.203 -1.441
H23 1.644 -0.055 -3.565
H24 -0.432 -1.193 -4.295
H25 -2.465 -1.053 -2.891
H26 -2.422 0.204 -0.766

Bonds of each atom but hydrogen, with their lengths:
O1: C2 1.196
C2: O1 1.196, O3 1.356, C7 1.522
O3: C2 1.356, C4 1.438
C4: O3 1.438, C5 1.523, H15 1.084, H16 1.092
C5: C4 1.523, S6 1.800, C7 1.522, H17 1.091
S6: C5 1.800, H18 1.339
C7: C2 1.522, C5 1.522, C8 1.527, H19 1.097
C8: C7 1.527, C9 1.506, H20 1.092, H21 1.090
C9: C8 1.506, C10 1.395, C14 1.397
C10: C9 1.395, C11 1.391, H22 1.083
C11: C10 1.391, C12 1.390, H23 1.082
C12: C11 1.390, C13 1.390, H24 1.082
C13: C12 1.390, C14 1.391, H25 1.081
C14: C9 1.397, C13 1.391, H26 1.082

Double bond: O1=C2
Aromatic bonds: C9:C10, C9:C14, C10:C11, C11:C12, C12:C13, C13:C14

SMILES: O=C1OC[C@H](S)[C@H]1Cc1ccccc1

---

atom x y z
C1 -2.727 2.158 -2.596
C2 -2.501 0.987 -2.425
C3 -2.219 -0.429 -2.208
C4 -1.161 -0.706 -1.176
C5 -0.498 0.229 -0.490
C6 0.539 -0.015 0.520
C7 0.954 1.047 1.328
C8 1.924 0.865 2.306
C9 2.504 -0.383 2.497
C10 2.093 -1.435 1.688
Cl11 2.810 -2.998 1.906
C12 1.130 -1.268 0.707
H13 -2.934 3.187 -2.755
H14 -3.143 -0.935 -1.919
H15 -1.918 -0.878 -3.157
H16 -0.959 -1.757 -1.007
H17 -0.744 1.269 -0.671
H18 0.505 2.021 1.188
H19 2.231 1.697 2.923
H20 3.261 -0.543 3.249
H21 0.857 -2.112 0.091

Bonds of each atom but hydrogen, with their lengths:
C1: C2 1.205, H13 1.062
C2: C1 1.205, C3 1.460
C3: C2 1.460, C4 1.504, H14 1.092, H15 1.092
C4: C3 1.504, C5 1.336, H16 1.083
C5: C4 1.336, C6 1.468, H17 1.084
C6: C5 1.468, C7 1.397, C12 1.398
C7: C6 1.397, C8 1.389, H18 1.082
C8: C7 1.389, C9 1.389, H19 1.080
C9: C8 1.389, C10 1.389, H20 1.079
C10: C9 1.389, Cl11 1.733, C12 1.385
Cl11: C10 1.733
C12: C6 1.398, C10 1.385, H21 1.080

Double bond: C4=C5
Triple bond: C1#C2
Aromatic bonds: C6:C7, C6:C12, C7:C8, C8:C9, C9:C10, C10:C12

SMILES: C#CC/C=C/c1cccc(Cl)c1

---

atom x y z
C1 2.183 -2.095 -0.505
O2 1.060 -1.304 -0.084
P3 1.177 0.264 -0.185
O4 1.798 0.770 -1.403
O5 1.900 0.640 1.158
C6 2.381 1.983 1.316
O7 -0.302 0.719 0.080
C8 -1.249 0.617 -1.005
C9 -2.637 0.625 -0.412
C10 -2.857 -0.464 0.630
S11 -2.604 -2.156 0.020
H12 2.996 -1.988 0.209
H13 1.843 -3.124 -0.526
H14 2.510 -1.780 -1.493
H15 3.012 1.980 2.198
H16 1.542 2.660 1.465
H17 2.951 2.282 0.440
H18 -1.072 -0.310 -1.551
H19 -1.095 1.456 -1.679
H20 -3.349 0.507 -1.231
H21 -2.824 1.595 0.053
H22 -3.888 -0.440 0.977
H23 -2.214 -0.307 1.491
H24 -1.266 -2.129 0.036

Bonds of each atom but hydrogen, with their lengths:
C1: O2 1.437, H12 1.087, H13 1.084, H14 1.087
O2: C1 1.437, P3 1.576
P3: O2 1.576, O4 1.458, O5 1.571, O7 1.570
O4: P3 1.458
O5: P3 1.571, C6 1.435
C6: O5 1.435, H15 1.084, H16 1.088, H17 1.087
O7: P3 1.570, C8 1.444
C8: O7 1.444, C9 1.509, H18 1.090, H19 1.087
C9: C8 1.509, C10 1.523, H20 1.092, H21 1.092
C10: C9 1.523, S11 1.816, H22 1.088, H23 1.086
S11: C10 1.816, H24 1.338

Double bond: P3=O4

SMILES: COP(=O)(OC)OCCCS